Reaction enthalpies from bond strengths, computed (isolated molecules, 298.15 K, bond dissociation enthalpies in kJ/mol, machine-learned potential, ±2 kJ/mol)

CC(C)CNC(=O)C(N)C(C)C + bromine, BrBr -> hydrogen bromide, Br + CC(C)C(N)C(=O)NCC(C)(C)Br: ΔH -66.5 kJ/mol
  broken: H-C in CC(C)CNC(=O)C(N)C(C)C 408.7, Br-Br in bromine, BrBr 192.5
  formed: H-Br in hydrogen bromide, Br 364.7, C-Br in CC(C)C(N)C(=O)NCC(C)(C)Br 303.0

CC#CC(O)C(=O)CCOC + methane, C -> CC#CC(O)C(=O)CC + dimethyl ether, COC: ΔH 23.4 kJ/mol
  broken: C-C in CC#CC(O)C(=O)CCOC 340.9, C-H in methane, C 438.0
  formed: C-C in CC#CC(O)C(=O)CC 353.5, C-H in dimethyl ether, COC 402.0

O=C(O)C1COCC1CO + water, O -> O=C(O)O + OCC1CCOC1: ΔH -0.9 kJ/mol
  broken: C-C in O=C(O)C1COCC1CO 381.4, O-H in water, O 496.4
  formed: C-O in O=C(O)O 465.2, C-H in OCC1CCOC1 413.5